**Vibrations (calculated, gas phase, harmonic)**

**O=C(O)c1cccnc1 (3-carboxypyridine), C6H5NO2**

Harmonic vibrations (cm^-1): 63, 159, 211, 386, 389, 424, 494, 601, 622, 657, 717, 757, 792, 847, 963, 998, 1018, 1044, 1055, 1125, 1128, 1210, 1231, 1274, 1363, 1398, 1453, 1518, 1622, 1643, 1802, 3178, 3203, 3205, 3218, 3779
Zero-point energy: 272 kJ/mol
Entropy at 298.15 K (vibrations below 60 cm^-1 counted as 60): 353.1 J/(mol K)
Rotational constants (GHz): 3.975, 1.253, 0.953

**C#CCC[P@H]c1ccc(Cl)cc1, C10H10ClP**

Harmonic vibrations (cm^-1): 28, 43, 62, 107, 144, 197, 216, 277, 308, 330, 342, 372, 410, 502, 527, 549, 638, 639, 646, 654, 690, 724, 756, 834, 846, 858, 897, 937, 968, 986, 991, 1035, 1046, 1110, 1121, 1134, 1182, 1203, 1229, 1290, 1314, 1328, 1362, 1417, 1454, 1482, 1517, 1603, 1626, 2173, 2422, 3041, 3045, 3082, 3097, 3172, 3186, 3210, 3211, 3460
Zero-point energy: 437 kJ/mol
Entropy at 298.15 K (vibrations below 60 cm^-1 counted as 60): 462.3 J/(mol K)
Rotational constants (GHz): 1.354, 0.366, 0.320

**CC(=O)O/C=C\C=C/C(=O)O, C7H8O4**

Harmonic vibrations (cm^-1): 32, 43, 61, 83, 83, 146, 164, 246, 305, 328, 423, 471, 518, 593, 618, 618, 655, 736, 766, 831, 846, 881, 942, 978, 998, 1022, 1064, 1071, 1134, 1176, 1243, 1249, 1272, 1334, 1382, 1411, 1478, 1480, 1487, 1649, 1696, 1788, 1828, 3067, 3142, 3180, 3187, 3214, 3233, 3249, 3776
Zero-point energy: 378 kJ/mol
Entropy at 298.15 K (vibrations below 60 cm^-1 counted as 60): 453.0 J/(mol K)
Rotational constants (GHz): 4.179, 0.366, 0.337

**CC(=O)O/C=C\C=C\C(=O)O, C7H8O4**

Harmonic vibrations (cm^-1): 33, 44, 58, 81, 115, 170, 182, 185, 240, 339, 430, 467, 472, 592, 609, 630, 654, 681, 742, 806, 887, 935, 958, 962, 1000, 1025, 1071, 1072, 1140, 1191, 1246, 1250, 1277, 1313, 1382, 1409, 1432, 1479, 1486, 1666, 1702, 1796, 1828, 3068, 3143, 3187, 3188, 3197, 3201, 3239, 3776
Zero-point energy: 377 kJ/mol
Entropy at 298.15 K (vibrations below 60 cm^-1 counted as 60): 454.2 J/(mol K)
Rotational constants (GHz): 3.064, 0.375, 0.335

**NC[C@H](O)[C@H](O)Cc1ccc(C(F)(F)F)cc1, C11H14F3NO2**

Harmonic vibrations (cm^-1): 8, 28, 36, 60, 92, 106, 163, 189, 215, 248, 259, 286, 297, 341, 356, 393, 409, 415, 420, 462, 476, 494, 548, 585, 606, 646, 649, 720, 748, 771, 774, 805, 838, 857, 860, 886, 927, 976, 984, 992, 1016, 1038, 1058, 1090, 1092, 1110, 1130, 1137, 1177, 1186, 1201, 1206, 1208, 1232, 1268, 1289, 1321, 1335, 1346, 1359, 1360, 1386, 1400, 1426, 1443, 1449, 1487, 1492, 1515, 1560, 1628, 1652, 1669, 3026, 3048, 3053, 3062, 3095, 3101, 3178, 3180, 3208, 3210, 3503, 3588, 3604, 3762
Zero-point energy: 651 kJ/mol
Entropy at 298.15 K (vibrations below 60 cm^-1 counted as 60): 533.8 J/(mol K)
Rotational constants (GHz): 1.099, 0.187, 0.183

**CC(C)CCOC=O, C6H12O2**

Harmonic vibrations (cm^-1): 38, 49, 108, 209, 234, 242, 271, 317, 350, 382, 422, 524, 770, 802, 835, 931, 936, 962, 976, 1027, 1046, 1073, 1172, 1180, 1205, 1227, 1265, 1290, 1344, 1379, 1401, 1404, 1408, 1420, 1426, 1479, 1494, 1501, 1510, 1515, 1528, 1785, 3024, 3027, 3028, 3045, 3068, 3072, 3077, 3099, 3105, 3112, 3114, 3122
Zero-point energy: 463 kJ/mol
Entropy at 298.15 K (vibrations below 60 cm^-1 counted as 60): 398.5 J/(mol K)
Rotational constants (GHz): 4.898, 0.912, 0.875